# Computed reaction enthalpies from bond strengths (gas phase, 298.15 K, bond dissociation enthalpies in kJ/mol, from a machine-learned potential, ±3 kJ/mol)

FCC(Br)COC(F)(F)F + ClCl (chlorine) → FCCl + FC(F)(F)OCC(Cl)Br
Broken: C-C in FCC(Br)COC(F)(F)F 380.8, Cl-Cl in ClCl (chlorine) 242.0
Formed: C-Cl in FCCl 355.1, C-Cl in FC(F)(F)OCC(Cl)Br 332.4
ΔH = 622.8 - 687.5 = -64.7 kJ/mol

NCCc1cccc(-c2ccc(N)cc2)c1 + ClCl (chlorine) → Cl (hydrogen chloride) + NCC(Cl)c1cccc(-c2ccc(N)cc2)c1
Broken: H-C in NCCc1cccc(-c2ccc(N)cc2)c1 373.4, Cl-Cl in ClCl (chlorine) 242.0
Formed: H-Cl in Cl (hydrogen chloride) 431.1, C-Cl in NCC(Cl)c1cccc(-c2ccc(N)cc2)c1 311.5
ΔH = 615.4 - 742.6 = -127.2 kJ/mol